## Conformers of O/N=C\[C@H]1C[N@]1C[C@H](Cc1cc[nH]n1)OCOC1CCCC1, calculated (isolated molecules, atoms numbered as in the SMILES, hydrogens last, from a machine-learned potential, ±0.4 kJ/mol)

conformer: shape | relative energy (kJ/mol)
1: H23-O1-N2-C3 -179°; N2-C3-C4-C5 143°; C5-N6-C7-C8 -156°; N6-C7-C8-C9 -172°; C7-C8-C9-C10 -56° | 0.00
2: H23-O1-N2-C3 178°; N2-C3-C4-C5 139°; C5-N6-C7-C8 -166°; N6-C7-C8-C9 52°; C7-C8-C9-C10 170° | 12.76
3: H23-O1-N2-C3 179°; N2-C3-C4-C5 134°; C5-N6-C7-C8 87°; N6-C7-C8-C9 53°; C7-C8-C9-C10 177° | 12.82
4: H23-O1-N2-C3 180°; N2-C3-C4-C5 126°; C5-N6-C7-C8 -154°; N6-C7-C8-C9 -52°; C7-C8-C9-C10 86° | 18.85
5: H23-O1-N2-C3 180°; N2-C3-C4-C5 139°; C5-N6-C7-C8 -157°; N6-C7-C8-C9 -67°; C7-C8-C9-C10 -61° | 20.74